## Computed reaction energies (gas phase, 298.15 K, machine-learned potential, ±3 kJ/mol)

| reaction | type | reaction enthalpy (kJ/mol) |
| --- | --- | --- |
| C=CC(OC=N)C1CO1 + water (O) → C=CC(OC=N)C(O)CO | opening of the epoxide with water | -102.8 |
| C=CC(OC=N)C1CO1 + methane (C) → propene (C=CC) + N=COCC1CO1 | exchange of groups with methane | 19.0 |
| C=CC(OC=N)C1CO1 + methane (C) → ethylene (C=C) + CC(OC=N)C1CO1 | exchange of groups with methane | 14.8 |
| C=CC(OC=N)C1CO1 + hydrogen ([H][H]) → CCC(OC=N)C1CO1 | hydrogenation of the C=C bond | -131.1 |
| C=CC(OC=N)C1CO1 + hydrogen ([H][H]) → C=CC(OCN)C1CO1 | hydrogenation of the C=N bond | -64.5 |
| C=CC(OC=N)C1CO1 + water (O) → CC(O)C(OC=N)C1CO1 | addition of water to the C=C bond | -58.1 |
| C=CC(OC=N)C1CO1 + chlorine (ClCl) → C=CC(OC=N)C1(Cl)CO1 + hydrogen chloride (Cl) | chlorination of a saturated carbon | -128.9 |
| C=CC(OC=N)C1CO1 + hydrogen chloride (Cl) → CC(Cl)C(OC=N)C1CO1 | addition of hydrogen chloride to the C=C bond | -73.3 |
| C=CC(OC=N)N(C)C + hydrogen bromide (Br) → CN(C)C(CCBr)OC=N | addition of hydrogen bromide to the C=C bond | -77.4 |
| C=CC(OC=N)N(C)C + chlorine (ClCl) → C=CC(Cl)(OC=N)N(C)C + hydrogen chloride (Cl) | chlorination of a saturated carbon | -121.6 |
| C=CC(OC=N)N(C)C + methane (C) → propene (C=CC) + CN(C)COC=N | exchange of groups with methane | 16.5 |
| C=CC(OC=N)N(C)C + 1,3-butadiene (C=CC=C) → CN(C)C(OC=N)C1CC=CCC1 | Diels-Alder reaction with 1,3-butadiene | -171.6 |
| C=CC(OC=N)N(C)C + hydrogen ([H][H]) → C=CC(OCN)N(C)C | hydrogenation of the C=N bond | -60.8 |
| C=CC(OC=N)N(C)C + chlorine (ClCl) → C=CC(OC=N)N(C)CCl + hydrogen chloride (Cl) | chlorination of a saturated carbon | -137.3 |
| C=CC(OC=N)N(C)C + hydrogen bromide (Br) → CC(Br)C(OC=N)N(C)C | addition of hydrogen bromide to the C=C bond | -78.8 |
| C=CC(OC=N)N(C)C + hydrogen chloride (Cl) → CN(C)C(CCCl)OC=N | addition of hydrogen chloride to the C=C bond | -68.1 |
| C=CC(OC=N)P(C)C + hydrogen chloride (Cl) → CC(Cl)C(OC=N)P(C)C | addition of hydrogen chloride to the C=C bond | -66.8 |
| C=CC(OC=N)P(C)C + hydrogen ([H][H]) → C=CC(OCN)P(C)C | hydrogenation of the C=N bond | -64.9 |
| C=CC(OC=N)P(C)C + hydrogen chloride (Cl) → CP(C)C(CCCl)OC=N | addition of hydrogen chloride to the C=C bond | -62.3 |
| C=CC(OC=N)P(C)C + hydrogen ([H][H]) → CCC(OC=N)P(C)C | hydrogenation of the C=C bond | -126.7 |
| C=CC(OC=N)P(C)C + 1,3-butadiene (C=CC=C) → CP(C)C(OC=N)C1CC=CCC1 | Diels-Alder reaction with 1,3-butadiene | -165.2 |
| C=CC(OC=N)P(C)C + methane (C) → ethylene (C=C) + CC(OC=N)P(C)C | exchange of groups with methane | 19.0 |
| C=CC(OC=N)P(C)C + water (O) → CC(O)C(OC=N)P(C)C | addition of water to the C=C bond | -52.9 |
| C=CC(OC=N)P(C)C + chlorine (ClCl) → C=CC(Cl)(OC=N)P(C)C + hydrogen chloride (Cl) | chlorination of a saturated carbon | -115.8 |
| C=CC(OC=N)S(C)=O + water (O) → CS(=O)C(CCO)OC=N | addition of water to the C=C bond | -37.9 |
| C=CC(OC=N)S(C)=O + hydrogen chloride (Cl) → CS(=O)C(CCCl)OC=N | addition of hydrogen chloride to the C=C bond | -63.1 |
| C=CC(OC=N)S(C)=O + chlorine (ClCl) → C=CC(Cl)(OC=N)S(C)=O + hydrogen chloride (Cl) | chlorination of a saturated carbon | -104.2 |
| C=CC(OC=N)S(C)=O + hydrogen ([H][H]) → CCC(OC=N)S(C)=O | hydrogenation of the C=C bond | -130.2 |
| C=CC(OC=N)S(C)=O + hydrogen chloride (Cl) → CC(Cl)C(OC=N)S(C)=O | addition of hydrogen chloride to the C=C bond | -69.2 |
| C=CC(OC=N)S(C)=O + hydrogen bromide (Br) → CC(Br)C(OC=N)S(C)=O | addition of hydrogen bromide to the C=C bond | -77.9 |
| C=CC(OC=N)S(C)=O + hydrogen bromide (Br) → CS(=O)C(CCBr)OC=N | addition of hydrogen bromide to the C=C bond | -79.5 |
| C=CC(OC=N)S(C)=O + 1,3-butadiene (C=CC=C) → CS(=O)C(OC=N)C1CC=CCC1 | Diels-Alder reaction with 1,3-butadiene | -169.6 |
| C=CC(OC=N)[Si](C)(C)C + hydrogen bromide (Br) → C[Si](C)(C)C(CCBr)OC=N | addition of hydrogen bromide to the C=C bond | -70.9 |
| C=CC(OC=N)[Si](C)(C)C + hydrogen ([H][H]) → C=CC(OCN)[Si](C)(C)C | hydrogenation of the C=N bond | -64.9 |
| C=CC(OC=N)[Si](C)(C)C + water (O) → C[Si](C)(C)C(CCO)OC=N | addition of water to the C=C bond | -32.4 |
| C=CC(OC=N)[Si](C)(C)C + bromine (BrBr) → C[Si](C)(C)C(OC=N)C(Br)CBr | addition of bromine to the C=C bond | -112.3 |
| C=CC(OC=N)[Si](C)(C)C + chlorine (ClCl) → C=CC(Cl)(OC=N)[Si](C)(C)C + hydrogen chloride (Cl) | chlorination of a saturated carbon | -124.9 |
| C=CC(OC=N)[Si](C)(C)C + methane (C) → propene (C=CC) + C[Si](C)(C)COC=N | exchange of groups with methane | 19.1 |
| C=CC(OC=N)[Si](C)(C)C + hydrogen ([H][H]) → CCC(OC=N)[Si](C)(C)C | hydrogenation of the C=C bond | -125.3 |
| C=CC(OC=N)[Si](C)(C)C + chlorine (ClCl) → C=CC(OC=N)[Si](C)(C)CCl + hydrogen chloride (Cl) | chlorination of a saturated carbon | -108.5 |
| C=CC(OC=N)c1ccc(Cl)cc1 + 1,3-butadiene (C=CC=C) → N=COC(c1ccc(Cl)cc1)C1CC=CCC1 | Diels-Alder reaction with 1,3-butadiene | -174.4 |
| C=CC(OC=N)c1ccc(Cl)cc1 + nitric acid (O[N+](=O)[O-]) → C=CC(OC=N)c1ccc(Cl)cc1[N+](=O)[O-] + water (O) | nitration of the aromatic ring with nitric acid | -112.5 |
| C=CC(OC=N)c1ccc(Cl)cc1 + chlorine (ClCl) → C=CC(Cl)(OC=N)c1ccc(Cl)cc1 + hydrogen chloride (Cl) | chlorination of a saturated carbon | -107.7 |
| C=CC(OC=N)c1ccc(Cl)cc1 + methane (C) → ethylene (C=C) + CC(OC=N)c1ccc(Cl)cc1 | exchange of groups with methane | 14.4 |
| C=CC(OC=N)c1ccc(Cl)cc1 + hydrogen ([H][H]) → CCC(OC=N)c1ccc(Cl)cc1 | hydrogenation of the C=C bond | -133.9 |
| C=CC(OC=N)c1ccc(Cl)cc1 + nitric acid (O[N+](=O)[O-]) → C=CC(OC=N)c1ccc(Cl)c([N+](=O)[O-])c1 + water (O) | nitration of the aromatic ring with nitric acid | -98.6 |
| C=CC(OC=N)c1ccc(Cl)cc1 + chlorine (ClCl) → C=CC(OC=N)c1ccc(Cl)c(Cl)c1 + hydrogen chloride (Cl) | chlorination of the aromatic ring | -114.2 |
| C=CC(OC=N)c1ccc(Cl)cc1 + hydrogen bromide (Br) → N=COC(CCBr)c1ccc(Cl)cc1 | addition of hydrogen bromide to the C=C bond | -78.6 |
| C=CC(OC=N)c1ccc(F)cc1 + chlorine (ClCl) → C=CC(Cl)(OC=N)c1ccc(F)cc1 + hydrogen chloride (Cl) | chlorination of a saturated carbon | -110.0 |
| C=CC(OC=N)c1ccc(F)cc1 + nitric acid (O[N+](=O)[O-]) → C=CC(OC=N)c1ccc(F)cc1[N+](=O)[O-] + water (O) | nitration of the aromatic ring with nitric acid | -110.3 |
| C=CC(OC=N)c1ccc(F)cc1 + hydrogen ([H][H]) → CCC(OC=N)c1ccc(F)cc1 | hydrogenation of the C=C bond | -133.3 |
| C=CC(OC=N)c1ccc(F)cc1 + nitric acid (O[N+](=O)[O-]) → C=CC(OC=N)c1ccc(F)c([N+](=O)[O-])c1 + water (O) | nitration of the aromatic ring with nitric acid | -98.3 |
| C=CC(OC=N)c1ccc(F)cc1 + methane (C) → ethylene (C=C) + CC(OC=N)c1ccc(F)cc1 | exchange of groups with methane | 14.7 |
| C=CC(OC=N)c1ccc(F)cc1 + hydrogen chloride (Cl) → CC(Cl)C(OC=N)c1ccc(F)cc1 | addition of hydrogen chloride to the C=C bond | -74.3 |
| C=CC(OC=N)c1ccc(F)cc1 + water (O) → N=COC(CCO)c1ccc(F)cc1 | addition of water to the C=C bond | -41.3 |
| C=CC(OC=N)c1ccc(F)cc1 + hydrogen bromide (Br) → N=COC(CCBr)c1ccc(F)cc1 | addition of hydrogen bromide to the C=C bond | -78.7 |
| C=CC(OC=N)c1ccc(OC)cc1 + bromine (BrBr) → COc1ccc(C(OC=N)C(Br)CBr)cc1 | addition of bromine to the C=C bond | -121.7 |
| C=CC(OC=N)c1ccc(OC)cc1 + nitric acid (O[N+](=O)[O-]) → C=CC(OC=N)c1ccc(OC)c([N+](=O)[O-])c1 + water (O) | nitration of the aromatic ring with nitric acid | -105.2 |
| C=CC(OC=N)c1ccc(OC)cc1 + hydrogen chloride (Cl) → COc1ccc(C(CCCl)OC=N)cc1 | addition of hydrogen chloride to the C=C bond | -64.3 |
| C=CC(OC=N)c1ccc(OC)cc1 + nitric acid (O[N+](=O)[O-]) → C=CC(OC=N)c1ccc(OC)cc1[N+](=O)[O-] + water (O) | nitration of the aromatic ring with nitric acid | -117.5 |
| C=CC(OC=N)c1ccc(OC)cc1 + 1,3-butadiene (C=CC=C) → COc1ccc(C(OC=N)C2CC=CCC2)cc1 | Diels-Alder reaction with 1,3-butadiene | -174.1 |
| C=CC(OC=N)c1ccc(OC)cc1 + water (O) → COc1ccc(C(OC=N)C(C)O)cc1 | addition of water to the C=C bond | -58.5 |
| C=CC(OC=N)c1ccc(OC)cc1 + methane (C) → ethylene (C=C) + COc1ccc(C(C)OC=N)cc1 | exchange of groups with methane | 15.2 |
| C=CC(OC=N)c1ccc(OC)cc1 + chlorine (ClCl) → C=CC(OC=N)c1ccc(OC)cc1Cl + hydrogen chloride (Cl) | chlorination of the aromatic ring | -120.3 |